Relaxed molecules, calculated positions (Å). Atoms in the order of the SMILES, hydrogens last

CSc1ccc(C(C)=O)o1

Double bond: C7=O9
Aromatic bonds: C3:C4, C3:O10, C4:C5, C5:C6, C6:O10

Angles: C1–S2–C3 98°, S2–C3–C4 134°, S2–C3–O10 115°, C4–C3–O10 111°, C3–C4–C5 106°, C4–C5–C6 107°, C5–C6–C7 132°, C5–C6–O10 110°, C7–C6–O10 118°, C6–C7–C8 117°, C6–C7–O9 120°, C8–C7–O9 123°, C3–O10–C6 107°

18
CSc1ccc(C(C)=O)o1
C -2.567 -2.008 1.593
S -2.419 -0.932 0.161
C -0.746 -0.505 0.343
C 0.228 -0.837 1.243
C 1.395 -0.141 0.823
C 1.055 0.560 -0.293
C 1.825 1.453 -1.162
C 1.104 2.070 -2.329
O 2.998 1.668 -0.922
O -0.267 0.339 -0.598
H -1.903 -2.864 1.500
H -3.598 -2.351 1.605
H -2.359 -1.460 2.508
H 0.123 -1.489 2.090
H 2.370 -0.144 1.277
H 0.244 2.642 -1.981
H 1.792 2.714 -2.867
H 0.724 1.290 -2.988

C=CC[C@@H]1C(=O)N[C@@H]1N(C)C

Double bonds: C1=C2, C5=O6

Angles: C1–C2–C3 124°, C2–C3–C4 111°, C3–C4–C5 114°, C3–C4–C8 119°, C5–C4–C8 85°, C4–C5–O6 136°, C4–C5–N7 92°, O6–C5–N7 132°, C5–N7–C8 95°, C4–C8–N7 88°, C4–C8–N9 117°, N7–C8–N9 115°, C8–N9–C10 111°, C8–N9–C11 109°, C10–N9–C11 110°

25
C=CC[C@@H]1C(=O)N[C@@H]1N(C)C
C -2.886 2.637 0.375
C -1.971 1.865 0.960
C -0.857 1.188 0.221
C -0.891 -0.318 0.447
C -0.548 -0.752 1.880
O -1.054 -0.637 2.965
N 0.605 -1.370 1.463
C 0.358 -1.163 0.041
N 1.416 -0.473 -0.658
C 2.682 -1.169 -0.498
C 1.077 -0.389 -2.070
H -2.866 2.823 -0.692
H -3.672 3.109 0.946
H -2.017 1.689 2.028
H -0.936 1.418 -0.842
H 0.110 1.565 0.563
H -1.833 -0.747 0.108
H 1.161 -2.062 1.939
H 0.092 -2.101 -0.474
H 2.643 -2.202 -0.881
H 3.454 -0.634 -1.047
H 2.965 -1.189 0.551
H 1.832 0.196 -2.589
H 1.021 -1.383 -2.540
H 0.114 0.100 -2.197

Nc1ccc(/C=C(\O)C[SiH3])cc1

Double bond: C6=C7
Aromatic bonds: C2:C3, C2:C12, C3:C4, C4:C5, C5:C11, C11:C12

Angles: N1–C2–C3 121°, N1–C2–C12 121°, C3–C2–C12 118°, C2–C3–C4 121°, C3–C4–C5 121°, C4–C5–C6 122°, C4–C5–C11 117°, C6–C5–C11 120°, C5–C6–C7 125°, C6–C7–O8 124°, C6–C7–C9 125°, O8–C7–C9 111°, C7–C9–Si10 113°, C5–C11–C12 122°, C2–C12–C11 121°

C6=C7 Z: C5 and O8 on the same side

25
Nc1ccc(/C=C(\O)C[SiH3])cc1
N 2.215 -1.270 -3.959
C 1.404 -0.948 -2.869
C 1.950 -0.778 -1.597
C 1.131 -0.515 -0.505
C -0.256 -0.396 -0.644
C -1.137 -0.085 0.494
C -0.901 0.874 1.403
O 0.188 1.699 1.372
C -1.771 1.177 2.572
Si -0.960 0.771 4.221
C -0.792 -0.589 -1.922
C 0.017 -0.863 -3.013
H 1.827 -1.013 -4.851
H 3.166 -0.951 -3.872
H 3.020 -0.871 -1.458
H 1.579 -0.435 0.477
H -2.070 -0.627 0.579
H 0.679 1.523 0.563
H -2.701 0.613 2.494
H -2.023 2.241 2.569
H -1.918 1.061 5.308
H 0.258 1.572 4.430
H -0.613 -0.663 4.261
H -1.863 -0.516 -2.060
H -0.426 -1.009 -3.990

NC[C@@H]1C[C@H]1Oc1ccccc1

Aromatic bonds: C7:C8, C7:C12, C8:C9, C9:C10, C10:C11, C11:C12

Angles: N1–C2–C3 111°, C2–C3–C4 119°, C2–C3–C5 120°, C4–C3–C5 59°, C3–C4–C5 60°, C3–C5–C4 61°, C3–C5–O6 119°, C4–C5–O6 115°, C5–O6–C7 117°, O6–C7–C8 124°, O6–C7–C12 115°, C8–C7–C12 121°, C7–C8–C9 119°, C8–C9–C10 121°, C9–C10–C11 119°, C10–C11–C12 120°, C7–C12–C11 120°

25
NC[C@@H]1C[C@H]1Oc1ccccc1
N -2.082 0.111 -1.913
C -0.956 0.750 -2.598
C 0.095 1.174 -1.614
C 1.534 1.259 -2.066
C 1.103 0.178 -1.135
O 1.608 0.292 0.161
C 0.870 -0.279 1.163
C -0.375 -0.867 0.972
C -1.034 -1.420 2.071
C -0.467 -1.388 3.337
C 0.781 -0.791 3.511
C 1.449 -0.237 2.431
H -2.786 -0.168 -2.582
H -2.525 0.775 -1.290
H -1.250 1.615 -3.205
H -0.523 0.016 -3.281
H -0.207 1.906 -0.874
H 1.762 0.990 -3.086
H 2.147 2.036 -1.637
H 1.027 -0.839 -1.501
H -0.842 -0.886 -0.002
H -2.002 -1.876 1.924
H -0.986 -1.821 4.179
H 1.236 -0.758 4.490
H 2.419 0.227 2.545

COOCCCCCc1ccccc1

Aromatic bonds: C9:C10, C9:C14, C10:C11, C11:C12, C12:C13, C13:C14

Angles: C1–O2–O3 105°, O2–O3–C4 105°, O3–C4–C5 113°, C4–C5–C6 113°, C5–C6–C7 114°, C6–C7–C8 114°, C7–C8–C9 115°, C8–C9–C10 121°, C8–C9–C14 120°, C10–C9–C14 118°, C9–C10–C11 121°, C10–C11–C12 120°, C11–C12–C13 119°, C12–C13–C14 120°, C9–C14–C13 121°

32
COOCCCCCc1ccccc1
C 0.513 -1.501 -2.145
O 0.619 -2.501 -1.154
O -0.760 -2.801 -0.782
C -0.735 -2.991 0.623
C -0.488 -1.711 1.399
C -1.530 -0.641 1.107
C -1.367 0.620 1.950
C 0.012 1.276 1.849
C 0.468 1.583 0.445
C -0.379 2.203 -0.477
C 0.059 2.506 -1.760
C 1.361 2.199 -2.147
C 2.213 1.581 -1.241
C 1.766 1.271 0.039
H -0.091 -1.852 -2.982
H 0.096 -0.580 -1.738
H 1.535 -1.325 -2.473
H 0.007 -3.754 0.868
H -1.729 -3.391 0.834
H 0.511 -1.348 1.159
H -0.493 -1.960 2.465
H -1.486 -0.384 0.048
H -2.528 -1.053 1.281
H -1.550 0.382 3.001
H -2.136 1.340 1.664
H 0.758 0.638 2.324
H -0.004 2.205 2.426
H -1.393 2.450 -0.190
H -0.613 2.985 -2.457
H 1.704 2.439 -3.143
H 3.227 1.335 -1.530
H 2.434 0.783 0.737

C=C/C=C(\CC(=O)O)C(=O)OC

Double bonds: C1=C2, C3=C4, C6=O7, C9=O10

Angles: C1–C2–C3 122°, C2–C3–C4 125°, C3–C4–C5 124°, C3–C4–C9 120°, C5–C4–C9 115°, C4–C5–C6 113°, C5–C6–O7 123°, C5–C6–O8 115°, O7–C6–O8 122°, C4–C9–O10 123°, C4–C9–O11 115°, O10–C9–O11 123°, C9–O11–C12 115°

C3=C4 E: C2 and C9 on opposite sides

22
C=C/C=C(\CC(=O)O)C(=O)OC
C -2.297 2.569 1.150
C -1.780 1.716 0.255
C -0.805 0.715 0.636
C -0.264 -0.202 -0.192
C -0.633 -0.358 -1.644
C 0.278 0.437 -2.570
O -0.098 1.390 -3.193
O 1.543 0.004 -2.643
C 0.811 -1.097 0.284
O 1.528 -1.724 -0.476
O 0.945 -1.155 1.607
C 2.031 -1.973 2.065
H -3.018 3.318 0.858
H -2.007 2.532 2.191
H -2.072 1.786 -0.784
H -0.478 0.723 1.667
H -0.568 -1.413 -1.916
H -1.646 -0.016 -1.822
H 1.662 -0.745 -2.032
H 1.873 -3.006 1.764
H 2.024 -1.881 3.144
H 2.970 -1.617 1.651

C=CCOC(=O)/C=C\B(O)O

Double bonds: C1=C2, C5=O6, C7=C8

Angles: C1–C2–C3 122°, C2–C3–O4 111°, C3–O4–C5 116°, O4–C5–O6 122°, O4–C5–C7 110°, O6–C5–C7 127°, C5–C7–C8 126°, C7–C8–B9 132°, C8–B9–O10 126°, C8–B9–O11 114°, O10–B9–O11 120°

C7=C8 Z: C5 and B9 on the same side

20
C=CCOC(=O)/C=C\B(O)O
C -2.413 -2.576 1.925
C -1.559 -2.055 1.048
C -2.005 -1.208 -0.097
O -1.512 0.148 0.025
C -0.241 0.340 -0.335
O 0.466 -0.564 -0.739
C 0.130 1.761 -0.165
C 1.332 2.302 -0.419
B 2.686 1.677 -0.942
O 2.898 0.388 -1.275
O 3.705 2.579 -1.045
H -3.477 -2.392 1.851
H -2.074 -3.206 2.735
H -0.496 -2.243 1.127
H -1.660 -1.611 -1.047
H -3.086 -1.102 -0.106
H -0.681 2.376 0.201
H 1.390 3.369 -0.226
H 2.092 -0.141 -1.150
H 4.506 2.158 -1.364

COOc1ncccc1C(=O)OC

Double bond: C10=O11
Aromatic bonds: C4:N5, C4:C9, N5:C6, C6:C7, C7:C8, C8:C9

Angles: C1–O2–O3 106°, O2–O3–C4 111°, O3–C4–N5 119°, O3–C4–C9 117°, N5–C4–C9 124°, C4–N5–C6 118°, N5–C6–C7 124°, C6–C7–C8 118°, C7–C8–C9 120°, C4–C9–C8 117°, C4–C9–C10 127°, C8–C9–C10 116°, C9–C10–O11 123°, C9–C10–O12 114°, O11–C10–O12 124°, C10–O12–C13 114°

22
COOc1ncccc1C(=O)OC
C -0.848 -3.239 -0.452
O 0.256 -2.676 0.235
O 0.384 -1.320 -0.239
C -0.224 -0.448 0.612
N -1.052 -0.913 1.526
C -1.622 -0.037 2.359
C -1.386 1.326 2.319
C -0.519 1.800 1.345
C 0.077 0.921 0.451
C 0.983 1.523 -0.567
O 1.400 2.653 -0.480
O 1.253 0.713 -1.590
C 2.112 1.285 -2.583
H -1.775 -2.750 -0.159
H -0.857 -4.277 -0.129
H -0.699 -3.184 -1.529
H -2.298 -0.462 3.089
H -1.863 1.991 3.022
H -0.282 2.849 1.253
H 1.646 2.163 -3.022
H 3.062 1.571 -2.140
H 2.250 0.507 -3.324